Computed heats of reaction (gas phase, 298.15 K, ±0.6 to 1.2 kcal/mol):

reaction: type | heat of reaction (kcal/mol)
- C=Cc1ccc(C(F)(F)F)nc1 + O[N+](=O)[O-] = C=Cc1cnc(C(F)(F)F)c([N+](=O)[O-])c1 + O: nitration of the aromatic ring with nitric acid | -19.9
- C=Cc1ccc(C(F)(F)F)nc1 + C=CC=C = FC(F)(F)c1ccc(C2CC=CCC2)cn1: Diels-Alder reaction with 1,3-butadiene | -38.1
- C=Cc1ccc(C(F)(F)F)nc1 + Br = CC(Br)c1ccc(C(F)(F)F)nc1: addition of hydrogen bromide to the C=C bond | -15.8
- CC(C)(C)c1ccccc1CC12COCCC1CCS2 + ClCl = CC(C)(C)c1ccccc1CC12COC(Cl)CC1CCS2 + Cl: chlorination of a saturated carbon | -35.0
- CC(C)(C)c1ccccc1CC12COCCC1CCS2 + O[N+](=O)[O-] = CC(C)(C)c1cccc([N+](=O)[O-])c1CC12COCCC1CCS2 + O: nitration of the aromatic ring with nitric acid | -28.0
- CC(C)(C)c1ccccc1CC12COCCC1CCS2 + ClCl = CC(C)(C)c1cc(Cl)ccc1CC12COCCC1CCS2 + Cl: chlorination of the aromatic ring | -31.8
- CC(C)(C)c1ccccc1CC12COCCC1CCS2 + ClCl = CC(C)(CCl)c1ccccc1CC12COCCC1CCS2 + Cl: chlorination of a saturated carbon | -28.7
- CC(=O)ON=CS(C)=O + C = CC + CS(=O)C=NOC=O: exchange of groups with methane | 8.9
- CC(=O)ON=CS(C)=O + ClCl = CC(=O)ON=CS(=O)CCl + Cl: chlorination of a saturated carbon | -23.8
- CC(=O)ON=CS(C)=O + [H][H] = CC(=O)ONCS(C)=O: hydrogenation of the C=N bond | -24.9
- CC(=O)ON=CS(C)=O + ClCl = CS(=O)C=NOC(=O)CCl + Cl: chlorination of a saturated carbon | -22.4